## Effects of one substituent (calculated, isolated molecules, 298.15 K, machine-learned potential, ±2 kJ/mol)

### Bond dissociation enthalpy

| substituent | molecule | product | bond dissociation enthalpy (kJ/mol) |
| --- | --- | --- | --- |
| trifluoromethyl | FC(F)(F)CCc1ccccc1 | [CH2]C(F)(F)F + [CH2]c1ccccc1 | 338.9 |
| mercapto | SCCc1ccccc1 | [CH2]S + [CH2]c1ccccc1 | 301.4 |
| isopropyl | CC(C)CCc1ccccc1 | [CH2]C(C)C + [CH2]c1ccccc1 | 323.2 |
| peroxycarboxy | O=C(CCc1ccccc1)OO | [CH2]C(=O)OO + [CH2]c1ccccc1 | 312.4 |
| ethyl | CCCCc1ccccc1 | [CH2]CC + [CH2]c1ccccc1 | 322.9 |
| ethynyl | C#CCCc1ccccc1 | C#C[CH2] + [CH2]c1ccccc1 | 278.7 |
| chloromethyl | ClCCCc1ccccc1 | [CH2]CCl + [CH2]c1ccccc1 | 327.0 |
| acetyl | CC(=O)CCc1ccccc1 | [CH2]C(C)=O + [CH2]c1ccccc1 | 302.8 |
| phenyl | c1ccc(CCc2ccccc2)cc1 | [CH2]c1ccccc1 + [CH2]c1ccccc1 | 277.0 |
| chloro | ClCCc1ccccc1 | [CH2]Cl + [CH2]c1ccccc1 | 321.3 |
| methoxycarbonyl | COC(=O)CCc1ccccc1 | [CH2]C(=O)OC + [CH2]c1ccccc1 | 311.1 |
| nitroamino | O=[N+]([O-])NCCc1ccccc1 | [CH2]N[N+](=O)[O-] + [CH2]c1ccccc1 | 309.1 |
| dimethylamino | CN(C)CCc1ccccc1 | [CH2]N(C)C + [CH2]c1ccccc1 | 288.5 |
| dimethylphosphoryl | CP(C)(=O)CCc1ccccc1 | [CH2]P(C)(C)=O + [CH2]c1ccccc1 | 329.3 |
| silyl | [SiH3]CCc1ccccc1 | [CH2][SiH3] + [CH2]c1ccccc1 | 310.9 |
| aminomethyl | NCCCc1ccccc1 | [CH2]CN + [CH2]c1ccccc1 | 326.4 |
| methylsulfonyl | CS(=O)(=O)CCc1ccccc1 | [CH2]S(C)(=O)=O + [CH2]c1ccccc1 | 342.0 |
| cyanomethyl | N#CCCCc1ccccc1 | [CH2]CC#N + [CH2]c1ccccc1 | 334.4 |
| methylsulfinyl | CS(=O)CCc1ccccc1 | [CH2]S(C)=O + [CH2]c1ccccc1 | 327.5 |
| trimethylsilyl | C[Si](C)(C)CCc1ccccc1 | [CH2][Si](C)(C)C + [CH2]c1ccccc1 | 312.7 |
| carbamoyl | NC(=O)CCc1ccccc1 | [CH2]C(N)=O + [CH2]c1ccccc1 | 313.9 |
| 2-oxopropyl | CC(=O)CCCc1ccccc1 | [CH2]CC(C)=O + [CH2]c1ccccc1 | 327.3 |
| phosphonooxy | O=P(O)(O)OCCc1ccccc1 | [CH2]OP(=O)(O)O + [CH2]c1ccccc1 | 338.6 |
| hydroxy | OCCc1ccccc1 ((2-hydroxyethyl)benzene) | [CH2]O + [CH2]c1ccccc1 | 316.4 |
| phosphono | O=P(O)(O)CCc1ccccc1 | [CH2]P(=O)(O)O + [CH2]c1ccccc1 | 332.2 |
| diazomethyl | [N-]=[N+]=CCCc1ccccc1 | [CH2]C=[N+]=[N-] + [CH2]c1ccccc1 | 249.5 |
| allyl | C=CCCCc1ccccc1 | [CH2]CC=C + [CH2]c1ccccc1 | 326.5 |
| formyl | O=CCCc1ccccc1 | [CH2]C=O + [CH2]c1ccccc1 | 296.3 |
| H | CCc1ccccc1 (ethylbenzene) | [CH3] + [CH2]c1ccccc1 | 324.2 |
| tert-butyl | CC(C)(C)CCc1ccccc1 | [CH2]C(C)(C)C + [CH2]c1ccccc1 | 322.9 |
| phenoxy | c1ccc(CCOc2ccccc2)cc1 | [CH2]c1ccccc1 + [CH2]Oc1ccccc1 | 319.4 |

| substituent | molecule | product | bond dissociation enthalpy (kJ/mol) |
| --- | --- | --- | --- |
| methoxymethyl | COCCc1cccc(C(C)(C)C)c1 | COCCc1c[c]cc(C(C)(C)C)c1 + [H] | 469.7 |
| phenyl | CC(C)(C)c1cccc(Cc2ccccc2)c1 | CC(C)(C)c1c[c]cc(Cc2ccccc2)c1 + [H] | 468.8 |
| difluoromethyl | CC(C)(C)c1cccc(CC(F)F)c1 | CC(C)(C)c1c[c]cc(CC(F)F)c1 + [H] | 470.5 |
| hydroxy | CC(C)(C)c1cccc(CO)c1 | CC(C)(C)c1c[c]cc(CO)c1 + [H] | 470.1 |
| H | Cc1cccc(C(C)(C)C)c1 | Cc1c[c]cc(C(C)(C)C)c1 + [H] | 469.3 |
| 2-thienyl | CC(C)(C)c1cccc(Cc2cccs2)c1 | CC(C)(C)c1c[c]cc(Cc2cccs2)c1 + [H] | 469.7 |
| carboxymethyl | CC(C)(C)c1cccc(CCC(=O)O)c1 | CC(C)(C)c1c[c]cc(CCC(=O)O)c1 + [H] | 469.5 |
| ethyl | CCCc1cccc(C(C)(C)C)c1 | CCCc1c[c]cc(C(C)(C)C)c1 + [H] | 469.2 |
| formyl | CC(C)(C)c1cccc(CC=O)c1 | CC(C)(C)c1c[c]cc(CC=O)c1 + [H] | 470.4 |
| trifluoromethoxy | CC(C)(C)c1cccc(COC(F)(F)F)c1 | CC(C)(C)c1c[c]cc(COC(F)(F)F)c1 + [H] | 471.5 |
| vinyl | C=CCc1cccc(C(C)(C)C)c1 | C=CCc1c[c]cc(C(C)(C)C)c1 + [H] | 469.5 |

### Oxime formation with NO

| substituent | molecule | product | reaction enthalpy (kJ/mol) |
| --- | --- | --- | --- |
| hydroxy | COOCC(=O)CO | COOCC(CO)=NO + O | -35.8 |
| aminomethyl | COOCC(=O)CCN | COOCC(CCN)=NO + O | -40.3 |
| acetamido | COOCC(=O)CNC(C)=O | COOCC(CNC(C)=O)=NO + O | -38.6 |
| H | COOCC(C)=O | COOCC(C)=NO + O | -44.5 |
| nitro | COOCC(=O)C[N+](=O)[O-] | COOCC(C[N+](=O)[O-])=NO + O | -55.9 |
| ethyl | CCCC(=O)COOC | CCCC(COOC)=NO + O | -38.0 |